Conformers (calculated, isolated molecules, atoms numbered as in the SMILES, hydrogens last, from a machine-learned potential, ±0.1 kcal/mol):

COCC(=O)OC(=O)CCCl:

conformer,shape,energy above the lowest (kcal/mol)
1,C1-O2-C3-C4 -161°; O2-C3-C4-O5 -151°; C3-C4-O6-C7 43°; C4-O6-C7-O8 25°; O6-C7-C9-C10 -174°,0.00
2,C1-O2-C3-C4 164°; O2-C3-C4-O5 150°; C3-C4-O6-C7 -43°; C4-O6-C7-O8 -24°; O6-C7-C9-C10 160°,0.37
3,C1-O2-C3-C4 166°; O2-C3-C4-O5 151°; C3-C4-O6-C7 -46°; C4-O6-C7-O8 -22°; O6-C7-C9-C10 -80°,0.56
4,C1-O2-C3-C4 -72°; O2-C3-C4-O5 148°; C3-C4-O6-C7 -51°; C4-O6-C7-O8 -9°; O6-C7-C9-C10 -39°,0.88
5,C1-O2-C3-C4 75°; O2-C3-C4-O5 -2°; C3-C4-O6-C7 170°; C4-O6-C7-O8 145°; O6-C7-C9-C10 -146°,1.27

COCC(=O)OC(=O)C[S@](C)=O:

conformer,shape,energy above the lowest (kcal/mol)
1,C1-O2-C3-C4 -75°; O2-C3-C4-O5 151°; C3-C4-O6-C7 -50°; C4-O6-C7-O8 -18°; O6-C7-C9-S10 -83°,0.00
2,C1-O2-C3-C4 87°; O2-C3-C4-O5 167°; C3-C4-O6-C7 -162°; C4-O6-C7-O8 -152°; O6-C7-C9-S10 60°,0.81
3,C1-O2-C3-C4 -74°; O2-C3-C4-O5 -7°; C3-C4-O6-C7 159°; C4-O6-C7-O8 146°; O6-C7-C9-S10 -61°,1.30
4,C1-O2-C3-C4 -75°; O2-C3-C4-O5 152°; C3-C4-O6-C7 -51°; C4-O6-C7-O8 -17°; O6-C7-C9-S10 -98°,1.34
5,C1-O2-C3-C4 -74°; O2-C3-C4-O5 153°; C3-C4-O6-C7 -51°; C4-O6-C7-O8 -20°; O6-C7-C9-S10 105°,2.37

COCC(=O)OC(=O)C[SiH3]:

conformer,shape,energy above the lowest (kcal/mol)
1,C1-O2-C3-C4 167°; O2-C3-C4-O5 150°; C3-C4-O6-C7 -42°; C4-O6-C7-O8 -25°; O6-C7-C9-Si10 -82°,0.00
2,C1-O2-C3-C4 -160°; O2-C3-C4-O5 -149°; C3-C4-O6-C7 42°; C4-O6-C7-O8 24°; O6-C7-C9-Si10 -73°,1.56
3,C1-O2-C3-C4 -76°; O2-C3-C4-O5 0°; C3-C4-O6-C7 -171°; C4-O6-C7-O8 -147°; O6-C7-C9-Si10 60°,2.33
4,C1-O2-C3-C4 73°; O2-C3-C4-O5 4°; C3-C4-O6-C7 -153°; C4-O6-C7-O8 37°; O6-C7-C9-Si10 87°,2.41

COCC(=O)OC(=O)Cc1ccccc1:

conformer,shape,energy above the lowest (kcal/mol)
1,C1-O2-C3-C4 -73°; O2-C3-C4-O5 151°; C3-C4-O6-C7 -47°; C4-O6-C7-O8 -20°; O6-C7-C9-C10 -68°,0.00
2,C1-O2-C3-C4 155°; O2-C3-C4-O5 151°; C3-C4-O6-C7 -45°; C4-O6-C7-O8 -25°; O6-C7-C9-C10 -108°,0.81
3,C1-O2-C3-C4 -74°; O2-C3-C4-O5 -4°; C3-C4-O6-C7 158°; C4-O6-C7-O8 143°; O6-C7-C9-C10 -45°,1.22
4,C1-O2-C3-C4 155°; O2-C3-C4-O5 150°; C3-C4-O6-C7 -39°; C4-O6-C7-O8 -29°; O6-C7-C9-C10 179°,1.86
5,C1-O2-C3-C4 -158°; O2-C3-C4-O5 -150°; C3-C4-O6-C7 43°; C4-O6-C7-O8 22°; O6-C7-C9-C10 -70°,2.36

COCC(=O)OC(=O)Cc1ccco1:

conformer,shape,energy above the lowest (kcal/mol)
1,C1-O2-C3-C4 -73°; O2-C3-C4-O5 151°; C3-C4-O6-C7 -48°; C4-O6-C7-O8 -21°; O6-C7-C9-C10 -65°,0.00
2,C1-O2-C3-C4 -155°; O2-C3-C4-O5 -149°; C3-C4-O6-C7 39°; C4-O6-C7-O8 27°; O6-C7-C9-C10 70°,0.48
3,C1-O2-C3-C4 -155°; O2-C3-C4-O5 -150°; C3-C4-O6-C7 40°; C4-O6-C7-O8 27°; O6-C7-C9-C10 -170°,0.70
4,C1-O2-C3-C4 -72°; O2-C3-C4-O5 160°; C3-C4-O6-C7 -165°; C4-O6-C7-O8 -132°; O6-C7-C9-C10 32°,1.08
5,C1-O2-C3-C4 -158°; O2-C3-C4-O5 -150°; C3-C4-O6-C7 42°; C4-O6-C7-O8 24°; O6-C7-C9-C10 -47°,1.43

COCCC(=O)OC(=O)CC1CC1:

conformer,shape,energy above the lowest (kcal/mol)
1,C1-O2-C3-C4 -177°; O2-C3-C4-C5 55°; C3-C4-C5-O6 -129°; C4-C5-O7-C8 -171°; C5-O7-C8-O9 -117°,0.00
2,C1-O2-C3-C4 173°; O2-C3-C4-C5 -68°; C3-C4-C5-O6 -34°; C4-C5-O7-C8 43°; C5-O7-C8-O9 11°,0.43
3,C1-O2-C3-C4 -180°; O2-C3-C4-C5 -179°; C3-C4-C5-O6 -1°; C4-C5-O7-C8 -168°; C5-O7-C8-O9 -129°,0.52
4,C1-O2-C3-C4 180°; O2-C3-C4-C5 -73°; C3-C4-C5-O6 -110°; C4-C5-O7-C8 42°; C5-O7-C8-O9 23°,0.58
5,C1-O2-C3-C4 68°; O2-C3-C4-C5 46°; C3-C4-C5-O6 -113°; C4-C5-O7-C8 -169°; C5-O7-C8-O9 -114°,0.63